Vibrations of C=C[C@@H](OC(=O)CC#N)c1ccc([N+](=O)[O-])cc1, C12H10N2O4, computed (isolated molecules, harmonic):

Vibrational wavenumbers, cm⁻¹: 18, 23, 38, 53, 68, 77, 83, 107, 165, 191, 198, 255, 282, 307, 343, 347, 398, 417, 444, 499, 527, 534, 573, 583, 619, 638, 695, 710, 731, 775, 848, 854, 876, 880, 919, 955, 968, 980, 988, 989, 1000, 1018, 1031, 1036, 1120, 1130, 1133, 1197, 1226, 1234, 1288, 1300, 1322, 1327, 1341, 1355, 1381, 1386, 1452, 1454, 1460, 1534, 1588, 1650, 1657, 1695, 1805, 2309, 3076, 3077, 3136, 3159, 3172, 3195, 3200, 3236, 3237, 3256
Zero-point energy: 539.1 kJ/mol
Entropy at 298.15 K (vibrations below 60 cm^-1 counted as 60): 554.6 J/(mol K)
Rotational constants (GHz): 0.798, 0.206, 0.197